## Reaction thermochemistry, calculated (isolated molecules, 298.15 K, ±2 kJ/mol)

| reaction | ΔH (kJ/mol) | Gibbs energy of reaction (kJ/mol) |
| --- | --- | --- |
| CSSCOC(C)=O + hydrogen, [H][H] = CC(=O)OCS + methanethiol, CS | -22.7 | -36.7 |
| CSSCOC(F)(F)F + chlorine, ClCl = CSSC(Cl)OC(F)(F)F + hydrogen chloride, Cl | -111.9 | -109.1 |
| CSSCP(C)C + chlorine, ClCl = CSSC(Cl)P(C)C + hydrogen chloride, Cl | -117.7 | -115.1 |
| CSSCS + hydrogen, [H][H] = methanethiol, CS + SCS | -16.4 | -29.4 |
| CSSCS(C)(=O)=O + chlorine, ClCl = CS(=O)(=O)CSSCCl + hydrogen chloride, Cl | -112.0 | -107.7 |
| CSSCS(C)=O + chlorine, ClCl = CSSCS(=O)CCl + hydrogen chloride, Cl | -100.2 | -98.7 |